Bonds broken and formed (calculated, gas phase, 298.15 K, bond dissociation enthalpies in kJ/mol, from a machine-learned potential, ±2 kJ/mol):

C=CC=C(CN)C(=O)COC + Br → CBr + C=CC=C(CN)C(=O)CO: ΔH -37.7 kJ/mol
  broken: C-O in C=CC=C(CN)C(=O)COC 346.7, Br-H in Br 364.7
  formed: C-Br in CBr 293.5, O-H in C=CC=C(CN)C(=O)CO 455.6

C=CC=C(CN)C(=O)c1ccccc1 + [H][H] → C=CC=C(C=O)CN + c1ccccc1: ΔH -13.9 kJ/mol
  broken: C-C in C=CC=C(CN)C(=O)c1ccccc1 401.5, H-H in [H][H] 435.4
  formed: C-H in C=CC=C(C=O)CN 379.8, C-H in c1ccccc1 471.0